**Conformers (calculated, gas phase, atoms numbered as in the SMILES, hydrogens last, machine-learned potential, ±0.004 eV)**

CS/C=C/C[N+](=O)[O-]:

conformer	shape	ΔE (eV)
1	C1-S2-C3-C4 -158°; C3-C4-C5-N6 -115°; C4-C5-N6-O7 -71°	0.000
2	C1-S2-C3-C4 163°; C3-C4-C5-N6 -109°; C4-C5-N6-O7 -73°	0.004
3	C1-S2-C3-C4 178°; C3-C4-C5-N6 110°; C4-C5-N6-O7 76°	0.005
4	C1-S2-C3-C4 -179°; C3-C4-C5-N6 0°; C4-C5-N6-O7 89°	0.063

CS/C=C\Cc1cccs1:

conformer	shape	ΔE (eV)
1	C1-S2-C3-C4 -152°; C3-C4-C5-C6 132°; C4-C5-C6-C7 122°	0.000
2	C1-S2-C3-C4 159°; C3-C4-C5-C6 96°; C4-C5-C6-C7 -34°	0.012
3	C1-S2-C3-C4 -156°; C3-C4-C5-C6 -95°; C4-C5-C6-C7 88°	0.016
4	C1-S2-C3-C4 -156°; C3-C4-C5-C6 134°; C4-C5-C6-C7 -99°	0.021
5	C1-S2-C3-C4 -152°; C3-C4-C5-C6 131°; C4-C5-C6-C7 -96°	0.021

CS/C=C/Cc1ccncc1:

conformer	shape	ΔE (eV)
1	C1-S2-C3-C4 -151°; C3-C4-C5-C6 -5°; C4-C5-C6-C7 -89°	0.000
2	C1-S2-C3-C4 147°; C3-C4-C5-C6 -116°; C4-C5-C6-C7 -121°	0.009
3	C1-S2-C3-C4 177°; C3-C4-C5-C6 1°; C4-C5-C6-C7 89°	0.012
4	C1-S2-C3-C4 142°; C3-C4-C5-C6 121°; C4-C5-C6-C7 105°	0.015

CS/C=C\Cc1ccncc1:

conformer	shape	ΔE (eV)
1	C1-S2-C3-C4 158°; C3-C4-C5-C6 102°; C4-C5-C6-C7 123°	0.000
2	C1-S2-C3-C4 -170°; C3-C4-C5-C6 115°; C4-C5-C6-C7 129°	0.013
3	C1-S2-C3-C4 -160°; C3-C4-C5-C6 113°; C4-C5-C6-C7 93°	0.021

CSC/C=C/Br:

conformer	shape	ΔE (eV)
1	C1-S2-C3-C4 -66°; S2-C3-C4-C5 114°	0.000
2	C1-S2-C3-C4 170°; S2-C3-C4-C5 113°	0.074
3	C1-S2-C3-C4 71°; S2-C3-C4-C5 115°	0.076
4	C1-S2-C3-C4 180°; S2-C3-C4-C5 -1°	0.110

CSC/C=C\Br:

conformer	shape	ΔE (eV)
1	C1-S2-C3-C4 -67°; S2-C3-C4-C5 111°	0.000
2	C1-S2-C3-C4 171°; S2-C3-C4-C5 110°	0.088
3	C1-S2-C3-C4 72°; S2-C3-C4-C5 115°	0.093